Tautomeric equilibria (computed, gas phase, 298.15 K, from a machine-learned potential, ±0.017 eV):

tautomer A: tautomer B, ΔH (A to B) (eV), ΔG (A to B) (eV), B at equilibrium (%)
- COC(O)=CC(C)(O)O: COC(=O)CC(C)(O)O, -1.094, -1.102, >99
- COC(O)=CC(O)O: COC(=O)CC(O)O, -1.111, -1.085, >99